Isomers of C10H18O2, calculated (isolated molecules, 298.15 K, ±0.01 eV):

isomer: relative enthalpy (eV)
- OC[C@]12CCCC[C@@H]1CCCO2: 0.000
- OC[C@]12CCCC[C@H]1CCCO2: 0.136